**Geometry (computed, isolated molecules, Å, at the energy minimum)**

17
C4H11NO
C 0.228 -0.207 -0.348
H -0.054 1.873 0.084
O -1.394 -0.855 1.233
C -1.218 -0.618 -0.166
H 0.406 -0.079 -1.416
H 2.243 1.629 -0.892
H 0.857 -1.037 -0.012
H -0.975 -2.553 -0.703
C 0.603 1.060 0.404
H 2.317 2.356 0.712
H -1.878 0.198 -0.476
H 0.423 0.912 1.469
H -2.496 -2.005 -0.943
N -1.519 -1.752 -0.999
H -2.323 -1.029 1.393
C 2.054 1.451 0.167
H 2.727 0.657 0.493

Structure: CCC[C@@H](N)O

28
C10H14N2O2
C 1.569 0.333 -0.545
H -0.854 -2.010 -0.811
N 1.148 0.308 -4.244
C 0.969 -0.013 -2.823
H -3.017 1.519 1.776
C 0.403 -0.905 1.317
C -0.138 -1.262 -1.119
H -1.719 -0.643 1.255
H -2.270 1.604 3.368
C -0.868 1.277 1.750
O 0.444 -0.281 -5.052
C -0.878 -0.242 1.825
H 2.170 0.834 0.203
H 0.115 -2.553 2.488
H -0.002 1.662 2.296
H -1.027 -0.550 2.865
H 1.138 -2.818 1.248
C -2.144 1.879 2.321
H -2.135 2.966 2.258
C 0.027 -0.967 -2.464
H 2.475 1.373 -2.210
H 1.247 -0.472 1.871
C 0.626 -0.613 -0.147
H -0.745 1.591 0.712
C 1.749 0.644 -1.887
H -0.553 -1.458 -3.229
N 0.280 -2.349 1.511
O 1.989 1.146 -4.535

Structure: CCC[C@@H](N)c1ccc([N+](=O)[O-])cc1

23
C8H13NS
H -1.602 -0.931 0.468
N -0.141 -2.013 1.610
C -0.161 0.371 1.245
C -0.522 -0.962 0.666
H 0.250 -1.538 -3.428
C -0.899 1.523 1.235
H 0.319 0.175 -3.836
C -0.214 2.628 1.814
H -0.628 -1.893 2.489
H -1.223 -0.191 -1.903
H -0.394 -2.921 1.243
C 0.190 -1.228 -0.661
S 1.376 0.631 1.977
H 1.636 -0.572 -2.935
C -0.140 -0.221 -1.751
H -1.895 1.574 0.821
C 1.032 2.287 2.253
H 1.756 2.914 2.746
C 0.554 -0.556 -3.064
H -0.086 -2.232 -0.999
H 0.154 0.777 -1.422
H 1.267 -1.241 -0.473
H -0.630 3.619 1.906

Structure: CCC[C@@H](N)c1cccs1

25
C6H16N2O
N 0.837 0.683 -0.175
H 2.004 -1.730 0.475
N 0.998 -1.683 0.431
C -0.949 -0.973 -0.808
H -1.528 -1.899 1.055
C 2.265 0.863 0.058
O -0.844 0.475 2.023
H -1.343 -0.225 -1.496
H 2.458 1.908 0.291
H 0.646 -1.441 1.350
C 0.417 1.617 -1.215
H -2.855 -1.353 0.056
H 1.081 -0.939 -1.484
C 0.541 -0.726 -0.548
H 0.822 1.344 -2.200
H -0.665 1.663 -1.285
H 0.777 2.612 -0.962
H -2.806 0.020 1.992
C -2.004 0.172 1.271
H 2.595 0.268 0.905
H -0.992 -1.926 -1.336
H 2.862 0.589 -0.824
C -1.860 -1.079 0.417
H -2.290 1.024 0.641
H -0.165 0.734 1.370

Structure: CN(C)[C@@H](N)CCCO

23
C5H15N3
H 0.478 -0.953 2.472
C -0.353 -0.303 -0.732
H -0.943 -2.193 -1.298
H 1.686 1.496 -0.642
C -0.140 2.149 -0.059
N 0.503 -0.613 0.422
N 1.057 2.249 -0.894
C 1.364 -1.750 0.158
H 0.815 -2.700 0.076
H 0.098 1.980 0.996
H -0.677 3.096 -0.123
H 2.084 -1.856 0.969
H -0.849 0.045 1.884
H 0.332 -0.220 -1.577
N -1.355 -1.290 -1.108
H -1.454 1.311 -1.538
H 1.913 -1.588 -0.769
C -1.051 1.041 -0.562
C -0.231 -0.821 1.656
H 1.548 3.109 -0.694
H -0.875 -1.712 1.628
H -1.904 0.933 0.115
H -2.048 -1.409 -0.381

Structure: CN(C)[C@@H](N)CCN

29
C10H16N2O
H -1.939 3.815 -3.118
H 1.162 -1.778 -1.071
H -0.447 1.818 1.152
C -1.614 3.380 -2.184
C -1.203 2.058 -2.154
H -1.198 1.448 -3.046
C 2.613 -2.132 0.919
H -0.660 -0.421 0.937
N 1.230 -2.553 0.823
H 2.738 -1.112 1.312
H -1.264 -2.082 -1.193
H -1.178 4.159 1.078
H 0.983 0.138 0.520
C -0.779 1.488 -0.952
H -0.501 -3.490 -0.845
H 1.068 -3.296 2.759
H 0.655 -1.582 2.638
C 0.586 -2.553 2.126
C -0.769 2.245 0.215
H 3.083 -2.182 -0.062
O -0.392 0.184 -1.023
C -1.609 4.148 -1.020
H 3.143 -2.809 1.587
N -0.732 -2.572 -0.487
H -0.462 -2.817 2.009
C -1.187 3.575 0.169
C 0.110 -0.415 0.162
C 0.491 -1.842 -0.206
H -1.930 5.179 -1.046

Structure: CN(C)[C@@H](N)COc1ccccc1